## Electron affinities of radicals (calculated, gas phase, 298.15 K, ±0.5 kcal/mol)

{"radical": "NC(=O)[CH]CC(=O)C1CC1", "anion": "NC(=O)[CH-]CC(=O)C1CC1", "electron_affinity_kcal_per_mol": 44.4}
{"radical": "NC(=O)[CH]CC(=O)C(N)=O", "anion": "NC(=O)[CH-]CC(=O)C(N)=O", "electron_affinity_kcal_per_mol": 54.3}
{"radical": "NC(=O)CCC(=O)[C]1CC1", "anion": "NC(=O)CCC(=O)[C-]1CC1", "electron_affinity_kcal_per_mol": 54.9}
{"radical": "NC(=O)C[CH]C(=O)C1CC1", "anion": "NC(=O)C[CH-]C(=O)C1CC1", "electron_affinity_kcal_per_mol": 55.4}
{"radical": "NC(=O)C[CH]C(=O)C(N)=O", "anion": "NC(=O)C[CH-]C(=O)C(N)=O", "electron_affinity_kcal_per_mol": 67.3}
{"radical": "[NH]C(=O)CCC(=O)C1CC1", "anion": "[NH-]C(=O)CCC(=O)C1CC1", "electron_affinity_kcal_per_mol": 68.7}
{"radical": "[NH]C(=O)CCC(=O)C(N)=O", "anion": "[NH-]C(=O)CCC(=O)C(N)=O", "electron_affinity_kcal_per_mol": 80.5}
{"radical": "[NH]C(=O)C(=O)CCC(N)=O", "anion": "[NH-]C(=O)C(=O)CCC(N)=O", "electron_affinity_kcal_per_mol": 87.6}